# Conformers (computed, gas phase, atoms numbered as in the SMILES, hydrogens last, from a machine-learned potential, ±0.1 kcal/mol)

## CS[C@H](NC(F)(F)F)c1cn[nH]c1

conformer: shape, energy above the lowest (kcal/mol)
1: C1-S2-C3-N4 74°; S2-C3-N4-C5 150°; C3-N4-C5-F6 69°; S2-C3-C9-C10 -70°, 0.00
2: C1-S2-C3-N4 -73°; S2-C3-N4-C5 119°; C3-N4-C5-F6 -177°; S2-C3-C9-C10 -53°, 0.06
3: C1-S2-C3-N4 -59°; S2-C3-N4-C5 148°; C3-N4-C5-F6 -65°; S2-C3-C9-C10 51°, 0.17
4: C1-S2-C3-N4 73°; S2-C3-N4-C5 154°; C3-N4-C5-F6 -51°; S2-C3-C9-C10 97°, 0.50
5: C1-S2-C3-N4 62°; S2-C3-N4-C5 64°; C3-N4-C5-F6 -86°; S2-C3-C9-C10 92°, 1.32

## CS[C@](N[C@H]1CCCCS1)(Oc1nnncc1Br)c1cncnn1

1: C1-S2-C3-N4 -70°; S2-C3-N4-C5 -42°; C3-N4-C5-C6 -43°; S2-C3-O11-C12 -179°; C3-O11-C12-N13 22°; N4 on C5 equatorial; hydrogen bond N4-H···N24 2.09 Å, 0.00
2: C1-S2-C3-N4 -139°; S2-C3-N4-C5 -169°; C3-N4-C5-C6 113°; S2-C3-O11-C12 -66°; C3-O11-C12-N13 7°; N4 on C5 equatorial, 0.49
3: C1-S2-C3-N4 177°; S2-C3-N4-C5 -169°; C3-N4-C5-C6 159°; S2-C3-O11-C12 61°; C3-O11-C12-N13 21°; hydrogen bond N4-H···N13 2.26 Å, 2.51
4: C1-S2-C3-N4 56°; S2-C3-N4-C5 66°; C3-N4-C5-C6 104°; S2-C3-O11-C12 -56°; C3-O11-C12-N13 -25°; N4 on C5 equatorial, 2.85
5: C1-S2-C3-N4 -60°; S2-C3-N4-C5 178°; C3-N4-C5-C6 97°; S2-C3-O11-C12 -160°; C3-O11-C12-N13 -16°, 3.34

## CS[C@H](NN)Oc1nnc(OC(=O)c2ncc[nH]2)c(Cl)c1C(N)=O

1: C1-S2-C3-N4 -179°; S2-C3-N4-N5 -65°; C3-N4-N5-H30 -29°; S2-C3-O6-C7 -158°; C3-O6-C7-N8 -13°, 0.00
2: C1-S2-C3-N4 -177°; S2-C3-N4-N5 -66°; C3-N4-N5-H30 -33°; S2-C3-O6-C7 -164°; C3-O6-C7-N8 -8°, 1.28
3: C1-S2-C3-N4 -61°; S2-C3-N4-N5 -65°; C3-N4-N5-H30 -32°; S2-C3-O6-C7 -161°; C3-O6-C7-N8 -7°, 1.38
4: C1-S2-C3-N4 -114°; S2-C3-N4-N5 -44°; C3-N4-N5-H30 39°; S2-C3-O6-C7 -73°; C3-O6-C7-N8 -7°, 1.77
5: C1-S2-C3-N4 61°; S2-C3-N4-N5 163°; C3-N4-N5-H30 -33°; S2-C3-O6-C7 -79°; C3-O6-C7-N8 -27°, 2.49

## CS[C@H](Nc1nn[nH]n1)c1cccc([Si](C)(C)C)c1N(C)C

1: C1-S2-C3-N4 -177°; S2-C3-N4-C5 73°; C3-N4-C5-N6 29°; S2-C3-C10-C11 45°; C13-C14-Si15-C16 -119°, 0.00
2: C1-S2-C3-N4 -56°; S2-C3-N4-C5 -75°; C3-N4-C5-N6 -147°; S2-C3-C10-C11 46°; C13-C14-Si15-C16 -117°, 3.94
3: C1-S2-C3-N4 -67°; S2-C3-N4-C5 163°; C3-N4-C5-N6 -28°; S2-C3-C10-C11 -107°; C13-C14-Si15-C16 93°, 4.22
4: C1-S2-C3-N4 -52°; S2-C3-N4-C5 -76°; C3-N4-C5-N6 52°; S2-C3-C10-C11 50°; C13-C14-Si15-C16 -117°, 4.65